## Computed bonds broken and formed (gas phase, 298.15 K, bond dissociation enthalpies in kJ/mol, ±2 kJ/mol)

C=CC(O)NC(C)=O + OO (hydrogen peroxide) → O (water) + CC(=O)NC(O)C=CO; broken H-C in C=CC(O)NC(C)=O 469.1, O-O in OO (hydrogen peroxide) 209.5; formed H-O in O (water) 496.4, C-O in CC(=O)NC(O)C=CO 478.6; ΔH 678.6 - 975.0 = -296.4 kJ/mol